Calculated geometry of COC(=O)c1coc(Br)n1, C5H4BrNO3 (isolated molecules, Å, at the energy minimum)

Rotational constants (GHz): 2.927, 0.392, 0.347

14
C5H4BrNO3
C -1.4621 1.9909 1.3734
O -0.5759 1.3319 0.4601
C -0.5385 0.0091 0.5970
O -1.1815 -0.6206 1.4018
C 0.3884 -0.6289 -0.3537
C 0.6198 -1.9584 -0.4462
O 1.5345 -2.1568 -1.4363
C 1.7983 -0.9061 -1.8832
Br 3.0250 -0.7636 -3.2549
N 1.1635 0.0429 -1.2974
H -1.1584 1.7953 2.3980
H -1.3812 3.0458 1.1410
H -2.4801 1.6397 1.2285
H 0.2484 -2.8211 0.0721